Relaxed molecules, calculated positions (Å). Atoms in the order of the SMILES, hydrogens last

C1: at (-3.650, 2.934, -0.969)
C2: at (-2.962, 2.737, 0.157)
C3: at (-1.827, 1.770, 0.299)
O4: at (-1.614, 1.131, -0.940)
C5: at (-0.623, 0.203, -0.963)
C6: at (0.174, -0.162, 0.050)
C7: at (1.215, -1.188, -0.066)
C8: at (2.285, -1.186, 0.832)
C9: at (3.307, -2.122, 0.753)
C10: at (3.292, -3.103, -0.238)
N11: at (4.283, -4.087, -0.288)
C12: at (2.218, -3.128, -1.130)
C13: at (1.199, -2.192, -1.041)
C14: at (-3.262, 3.478, 1.402)
O15: at (-2.648, 3.322, 2.430)
O16: at (-4.283, 4.349, 1.295)
H17: at (-3.405, 2.381, -1.861)
H18: at (-4.457, 3.649, -0.998)
H19: at (-0.924, 2.300, 0.616)
H20: at (-2.058, 1.034, 1.074)
H21: at (-0.537, -0.228, -1.950)
H22: at (0.089, 0.325, 1.011)
H23: at (2.322, -0.429, 1.605)
H24: at (4.120, -2.094, 1.466)
H25: at (5.163, -3.800, 0.107)
H26: at (4.412, -4.491, -1.200)
H27: at (2.173, -3.900, -1.888)
H28: at (0.368, -2.260, -1.730)
H29: at (-4.370, 4.759, 2.165)

SMILES: C=C(CO/C=C/c1ccc(N)cc1)C(=O)O


O1: at (2.123, -3.360, 1.776)
C2: at (1.516, -2.733, 0.966)
C3: at (1.036, -3.235, -0.354)
Si4: at (-0.845, -3.303, -0.466)
O5: at (1.077, -1.454, 1.343)
C6: at (1.070, -0.398, 0.475)
O7: at (1.601, -0.412, -0.601)
C8: at (0.352, 0.771, 1.086)
C9: at (0.219, 1.930, 0.128)
C10: at (-0.748, 1.796, -1.070)
C11: at (-1.127, 3.279, -0.863)
C12: at (-0.591, 3.163, 0.581)
H13: at (1.386, -2.576, -1.146)
H14: at (1.453, -4.229, -0.495)
H15: at (-1.395, -1.937, -0.383)
H16: at (-1.209, -3.904, -1.760)
H17: at (-1.388, -4.117, 0.637)
H18: at (-0.628, 0.424, 1.423)
H19: at (0.901, 1.054, 1.988)
H20: at (1.202, 2.234, -0.229)
H21: at (-1.582, 1.140, -0.818)
H22: at (-0.329, 1.492, -2.026)
H23: at (-0.496, 3.932, -1.465)
H24: at (-2.166, 3.565, -0.999)
H25: at (-0.047, 4.006, 1.002)
H26: at (-1.385, 2.873, 1.270)

SMILES: O=C(C[SiH3])OC(=O)CC1CCC1


C1: at (2.618, -2.130, -3.868)
C2: at (1.695, -1.793, -3.170)
C3: at (0.603, -1.378, -2.294)
C4: at (1.071, -1.204, -0.849)
N5: at (-0.062, -0.854, -0.016)
C6: at (0.031, 0.229, 0.635)
N7: at (-1.010, 0.643, 1.449)
C8: at (-0.972, 1.812, 2.177)
C9: at (-2.220, 2.116, 2.963)
O10: at (-0.007, 2.546, 2.168)
H11: at (3.422, -2.427, -4.494)
H12: at (-0.198, -2.117, -2.319)
H13: at (0.183, -0.437, -2.653)
H14: at (1.870, -0.456, -0.807)
H15: at (1.480, -2.152, -0.497)
H16: at (0.881, 0.908, 0.628)
H17: at (-1.821, 0.048, 1.483)
H18: at (-1.933, 2.444, 3.957)
H19: at (-2.895, 1.266, 3.036)
H20: at (-2.739, 2.939, 2.475)

SMILES: C#CCC/N=C/NC(C)=O